Conformers (computed, isolated molecules, atoms numbered as in the SMILES, hydrogens last, from a machine-learned potential, ±0.4 kJ/mol):

O=S(=O)(N[C@]12CCNC[C@H]1CSC2)c1nnc2ccccc2n1:

conformer	shape	ΔE (kJ/mol)
1	O1-S2-N4-C5 167°; S2-N4-C5-C6 -87°; O1-S2-C14-N15 -131°; N4 on C5 equatorial; C13 on C5 axial; C11 on C10 equatorial	0.0
2	O1-S2-N4-C5 37°; S2-N4-C5-C6 42°; O1-S2-C14-N15 -156°; N4 on C5 equatorial; C13 on C5 axial; C11 on C10 equatorial	0.0
3	O1-S2-N4-C5 -44°; S2-N4-C5-C6 151°; O1-S2-C14-N15 164°; N4 on C5 equatorial; C13 on C5 axial; C11 on C10 equatorial	3.4
4	O1-S2-N4-C5 -174°; S2-N4-C5-C6 57°; O1-S2-C14-N15 -60°; N4 on C5 equatorial; C13 on C5 axial; C11 on C10 equatorial	3.9
5	O1-S2-N4-C5 54°; S2-N4-C5-C6 -36°; O1-S2-C14-N15 -21°; N4 on C5 equatorial; C13 on C5 axial; C11 on C10 equatorial	10.5

N#Cc1cccc(OCF)c1:

conformer	shape	ΔE (kJ/mol)
1	C6-C7-O8-C9 -167°; C7-O8-C9-F10 -76°	0.0
2	C6-C7-O8-C9 16°; C7-O8-C9-F10 -77°	0.2
3	C6-C7-O8-C9 180°; C7-O8-C9-F10 -180°	13.8
4	C6-C7-O8-C9 1°; C7-O8-C9-F10 180°	15.4

C=C[C@H](OC(=O)CC(F)F)C1CC1:

conformer	shape	ΔE (kJ/mol)
1	C1-C2-C3-O4 -1°; C2-C3-O4-C5 140°; C3-O4-C5-O6 -1°; O4-C5-C7-C8 -151°; C5-C7-C8-F9 -173°	0.0
2	C1-C2-C3-O4 -123°; C2-C3-O4-C5 141°; C3-O4-C5-O6 0°; O4-C5-C7-C8 -148°; C5-C7-C8-F9 70°	0.2
3	C1-C2-C3-O4 -114°; C2-C3-O4-C5 88°; C3-O4-C5-O6 4°; O4-C5-C7-C8 -145°; C5-C7-C8-F9 -172°	0.4
4	C1-C2-C3-O4 -123°; C2-C3-O4-C5 133°; C3-O4-C5-O6 1°; O4-C5-C7-C8 -147°; C5-C7-C8-F9 -174°	4.4
5	C1-C2-C3-O4 10°; C2-C3-O4-C5 158°; C3-O4-C5-O6 -2°; O4-C5-C7-C8 149°; C5-C7-C8-F9 172°	4.8

C#CC[SiH2]OCNC(C)=O:

conformer	shape	ΔE (kJ/mol)
1	C2-C3-Si4-O5 52°; C3-Si4-O5-C6 43°; Si4-O5-C6-N7 82°; O5-C6-N7-C8 -83°; C6-N7-C8-C9 175°	0.0
2	C2-C3-Si4-O5 -70°; C3-Si4-O5-C6 63°; Si4-O5-C6-N7 -89°; O5-C6-N7-C8 -71°; C6-N7-C8-C9 -17°	7.0
3	C2-C3-Si4-O5 -62°; C3-Si4-O5-C6 75°; Si4-O5-C6-N7 153°; O5-C6-N7-C8 -75°; C6-N7-C8-C9 -16°	15.0
4	C2-C3-Si4-O5 50°; C3-Si4-O5-C6 51°; Si4-O5-C6-N7 173°; O5-C6-N7-C8 74°; C6-N7-C8-C9 17°	17.3
5	C2-C3-Si4-O5 180°; C3-Si4-O5-C6 178°; Si4-O5-C6-N7 -178°; O5-C6-N7-C8 -74°; C6-N7-C8-C9 -16°	18.1

C#C/C(=C/S(C)(=O)=O)C1CC1:

conformer	shape	ΔE (kJ/mol)
1	C3-C4-S5-C6 -74°; C2-C3-C9-C10 -40°	0.0
2	C3-C4-S5-C6 156°; C2-C3-C9-C10 -110°	16.7
3	C3-C4-S5-C6 48°; C2-C3-C9-C10 -60°	18.0

N#CN[C@H](C(=O)O)c1ccc(C(F)(F)F)cc1:

conformer	shape	ΔE (kJ/mol)
1	C2-N3-C4-C5 169°; N3-C4-C5-O6 -23°; C4-C5-O7-H20 176°; N3-C4-C8-C9 -120°; C10-C11-C12-F13 -90°	0.0
2	C2-N3-C4-C5 -161°; N3-C4-C5-O6 1°; C4-C5-O7-H20 -180°; N3-C4-C8-C9 -144°; C10-C11-C12-F13 -104°	0.0